## Vibrations (calculated, gas phase, harmonic)

### CN(C)c1cc(S)n[nH]1, C5H9N3S

Frequencies (harmonic, cm-1): 38, 124, 158, 161, 205, 225, 244, 310, 315, 368, 430, 476, 513, 653, 668, 694, 741, 912, 952, 976, 1044, 1083, 1128, 1136, 1147, 1178, 1243, 1274, 1351, 1422, 1435, 1452, 1479, 1500, 1502, 1510, 1520, 1531, 1630, 2716, 2989, 2992, 3090, 3101, 3135, 3144, 3283, 3709
Zero-point energy: 376.1 kJ/mol
Entropy at 298.15 K (vibrations below 60 cm^-1 counted as 60): 405.7 J/(mol K)
Rotational constants (GHz): 3.825, 0.744, 0.633

### CO[C@H](Cl)CCC(N)=O, C5H10ClNO2

Frequencies (harmonic, cm-1): 26, 40, 85, 132, 190, 216, 218, 238, 298, 336, 415, 478, 509, 518, 601, 626, 654, 804, 875, 990, 1015, 1056, 1092, 1132, 1168, 1186, 1212, 1233, 1259, 1299, 1332, 1362, 1430, 1433, 1468, 1474, 1486, 1500, 1518, 1630, 1765, 3027, 3053, 3068, 3096, 3100, 3102, 3124, 3160, 3610, 3749
Zero-point energy: 409.0 kJ/mol
Entropy at 298.15 K (vibrations below 60 cm^-1 counted as 60): 428.6 J/(mol K)
Rotational constants (GHz): 2.254, 0.770, 0.682

### C(=N\[C@H]1CCCSCC1)/c1ccccc1, C13H17NS

Frequencies (harmonic, cm-1): 23, 45, 52, 95, 110, 131, 194, 237, 264, 282, 292, 352, 381, 410, 450, 453, 462, 533, 621, 626, 650, 692, 704, 711, 768, 792, 826, 860, 862, 869, 909, 926, 936, 989, 992, 994, 1007, 1011, 1017, 1029, 1046, 1073, 1097, 1103, 1130, 1173, 1190, 1193, 1200, 1212, 1245, 1253, 1283, 1314, 1326, 1330, 1348, 1358, 1363, 1381, 1398, 1401, 1423, 1465, 1473, 1483, 1486, 1491, 1511, 1531, 1629, 1652, 1701, 2956, 2994, 3025, 3033, 3042, 3050, 3063, 3079, 3080, 3089, 3107, 3117, 3170, 3184, 3195, 3205, 3211
Zero-point energy: 720.3 kJ/mol
Entropy at 298.15 K (vibrations below 60 cm^-1 counted as 60): 493.5 J/(mol K)
Rotational constants (GHz): 1.430, 0.215, 0.210

### CCOc1ccccc1CCC[C@]12CCCC[C@H]1CCCS2, C20H30OS

Frequencies (harmonic, cm-1): 27, 34, 56, 67, 82, 106, 115, 144, 149, 150, 173, 195, 233, 247, 260, 269, 288, 311, 323, 335, 346, 359, 370, 376, 391, 415, 454, 478, 502, 507, 521, 539, 557, 577, 612, 662, 702, 730, 752, 764, 770, 806, 820, 833, 834, 845, 860, 861, 880, 896, 905, 930, 937, 943, 949, 962, 985, 994, 1008, 1028, 1035, 1061, 1064, 1077, 1085, 1089, 1094, 1105, 1123, 1133, 1146, 1155, 1177, 1180, 1187, 1198, 1207, 1208, 1226, 1242, 1273, 1282, 1286, 1291, 1303, 1307, 1308, 1318, 1322, 1333, 1340, 1359, 1367, 1377, 1379, 1382, 1391, 1395, 1398, 1399, 1403, 1409, 1432, 1473, 1480, 1481, 1486, 1489, 1490, 1492, 1496, 1496, 1502, 1503, 1509, 1514, 1523, 1538, 1633, 1648, 3007, 3013, 3019, 3020, 3022, 3025, 3031, 3032, 3035, 3035, 3039, 3048, 3049, 3059, 3063, 3068, 3072, 3074, 3076, 3078, 3082, 3088, 3091, 3110, 3130, 3136, 3168, 3184, 3201, 3214
Zero-point energy: 1220.7 kJ/mol
Entropy at 298.15 K (vibrations below 60 cm^-1 counted as 60): 620.0 J/(mol K)
Rotational constants (GHz): 0.410, 0.212, 0.194